Electron affinities of radicals, computed (isolated molecules, 298.15 K, ±0.5 kcal/mol)

radical: anion | electron affinity (kcal/mol)
- [CH2]C(=O)C1CCCC(C(C)(C)C)N1: [CH2-]C(=O)C1CCCC(C(C)(C)C)N1 | 48.0
- CC(=O)C1CCCC(C(C)(C)C)[N]1: CC(=O)C1CCCC(C(C)(C)C)[N-]1 | 33.1
- [CH2]C(=O)C1CCCC(C2CC2)N1: [CH2-]C(=O)C1CCCC(C2CC2)N1 | 47.8
- CC(=O)C1CCCC(C2CC2)[N]1: CC(=O)C1CCCC(C2CC2)[N-]1 | 31.5
- [CH2]C(=O)C1CCCC(CO)N1: [CH2-]C(=O)C1CCCC(CO)N1 | 51.6
- CC(=O)C1CCCC(C[O])N1: CC(=O)C1CCCC(C[O-])N1 | 53.2
- CC(=O)C1CCCC(CO)[N]1: CC(=O)C1CCCC(CO)[N-]1 | 42.0